Computed geometry (isolated molecules, Å, at the energy minimum)

**C#C[C@H](n1cnnc1Cl)[C@](O)(OCCC)OC1CCCNCCC1, C16H25ClN4O3**

Rotational constants (GHz): 0.300, 0.159, 0.147

49
C#C[C@H](n1cnnc1Cl)[C@](O)(OCCC)OC1CCCNCCC1 C16H25ClN4O3
C 0.33 0.37 -1.54
H 1.82 -0.08 3.53
H -3.06 -1.14 -3.87
H -2.46 1.50 0.67
C 2.21 -0.23 2.52
N -1.09 1.58 2.32
C -0.28 0.59 -4.01
H 1.08 0.95 -1.02
O 1.21 0.09 1.55
C -0.91 0.19 2.69
H 4.87 1.09 0.74
H -4.15 -1.61 3.08
C -0.45 2.68 2.83
H 0.89 -0.99 -3.13
O 0.20 -1.86 2.06
C -2.06 -1.05 -3.46
N -1.65 0.35 -3.59
C 0.04 -0.88 -0.72
H -0.59 0.97 -1.55
H -0.67 -2.28 2.08
H -2.27 0.83 -4.22
C -3.22 -1.10 2.97
C -2.11 -1.56 -2.02
H 4.35 -0.59 0.79
H -2.62 -0.82 -1.40
C 0.74 0.08 -2.99
N -1.68 3.40 1.22
H -1.42 -1.71 -4.06
C 4.02 0.44 0.90
H -2.75 -2.45 -2.03
C -0.01 -0.54 1.65
H 0.98 -1.32 -0.39
O -0.68 -0.44 0.46
H 4.13 0.49 3.05
C -2.19 -0.49 2.85
H 1.70 0.54 -3.22
C 3.39 0.67 2.26
N -0.78 3.77 2.21
H -0.98 -2.71 -0.60
Cl 0.61 2.58 4.16
C -0.78 -1.97 -1.38
H 3.07 1.71 2.36
H -0.17 1.67 -4.11
H -0.05 0.14 -4.99
H -0.37 0.18 3.64
H 2.49 -1.28 2.42
C -1.84 2.11 1.31
H -0.17 -2.48 -2.13
H 3.30 0.64 0.10

**C#C[C@]1(B(O)O)CCCC[C@@H]1S(C)(=O)=O, C9H15BO4S**

Rotational constants (GHz): 0.649, 0.568, 0.450

30
C#C[C@]1(B(O)O)CCCC[C@@H]1S(C)(=O)=O C9H15BO4S
H -3.75 -0.90 0.80
C 2.13 1.07 0.83
S -2.18 0.05 -0.57
O -2.98 1.18 -0.94
H 2.10 0.43 1.72
C 0.43 -2.31 1.48
O 0.53 -2.58 -2.02
C 1.95 0.21 -0.41
H 1.13 2.82 0.08
H 3.11 1.54 0.81
C 0.56 -0.48 -0.46
C -0.35 1.49 0.91
H 0.46 -3.04 -1.18
H 2.04 0.83 -1.31
C 1.04 2.13 0.93
H -2.10 -1.29 1.37
C -2.75 -0.51 1.00
B 0.45 -1.23 -1.88
H -0.47 0.87 1.79
H -1.13 2.26 0.92
H -0.40 1.27 -1.23
H -2.81 0.33 1.69
C 0.46 -1.45 0.63
O -2.11 -1.10 -1.44
C -0.50 0.64 -0.35
H 2.72 -0.56 -0.47
H 0.40 -3.04 2.25
H 0.39 -0.93 -3.79
O 0.46 -0.43 -2.98
H 1.16 2.72 1.84

**C#C[C@]1(B(O)O)CCO[C@H]2[C@H](CCO)C[C@@H](C(C)=O)[C@H]2C1, C15H23BO5**

Rotational constants (GHz): 0.508, 0.200, 0.173

44
C#C[C@]1(B(O)O)CCO[C@H]2[C@H](CCO)C[C@@H](C(C)=O)[C@H]2C1 C15H23BO5
O -1.78 0.84 -4.75
C -0.27 -0.63 0.51
H 2.40 0.44 0.14
H 1.17 -1.06 -2.83
H -0.16 -0.06 4.70
C -0.34 -1.31 2.97
H 0.60 1.56 2.94
H -1.43 -1.23 2.97
H -1.09 1.22 2.59
C 2.57 1.41 0.61
H 0.90 -2.99 -1.37
H -0.63 2.72 0.81
H -0.17 -2.08 -3.34
H -0.26 -1.79 5.06
H -0.77 -2.54 -1.00
O 0.72 -1.38 -0.17
H -1.68 0.86 -0.05
H 0.51 1.24 -5.38
H 1.31 -0.50 1.91
C -3.29 -0.75 -2.09
O 1.50 3.41 -0.05
C -0.73 -0.13 -2.57
H 1.90 -1.00 5.25
C -0.01 1.82 0.84
C 1.37 2.31 0.43
C 0.16 -1.05 4.37
O 0.56 0.82 -4.52
H 0.89 0.96 -1.69
H -2.59 0.57 -4.30
C 0.17 -1.38 -2.56
H -0.55 1.93 -1.88
B -0.68 0.53 -4.02
H 2.74 1.22 1.67
C 0.22 -2.15 -1.25
O 1.58 -1.13 4.35
C -2.12 -0.48 -2.27
H -1.18 -1.23 0.54
H 3.44 1.89 0.19
C -0.59 0.75 -0.12
C 0.24 -0.35 1.94
H -0.09 -2.34 2.68
H -4.30 -1.00 -1.90
C -0.07 1.12 2.20
C -0.20 0.94 -1.57